## Reaction enthalpies from bond strengths (calculated, gas phase, 298.15 K, bond dissociation enthalpies in kJ/mol, ±2 kJ/mol)

N#CC1CCC1CCO + chloromethane, CCl -> CCC1CCC1C#N + OCCl: ΔH -8.4 kJ/mol
  broken: C-C in N#CC1CCC1CCO 363.7, C-Cl in chloromethane, CCl 349.7
  formed: C-C in CCC1CCC1C#N 373.7, C-Cl in OCCl 348.1

BrCSCC1CC1 + hydrogen chloride, Cl -> ClCSCC1CC1 + hydrogen bromide, Br: ΔH 10.8 kJ/mol
  broken: C-Br in BrCSCC1CC1 267.3, Cl-H in hydrogen chloride, Cl 431.1
  formed: C-Cl in ClCSCC1CC1 322.9, Br-H in hydrogen bromide, Br 364.7

Cc1ccc(Cc2cccc(C3CC3)c2)cc1 + chlorine, ClCl -> hydrogen chloride, Cl + ClCc1ccc(Cc2cccc(C3CC3)c2)cc1: ΔH -111.1 kJ/mol
  broken: H-C in Cc1ccc(Cc2cccc(C3CC3)c2)cc1 373.1, Cl-Cl in chlorine, ClCl 242.0
  formed: H-Cl in hydrogen chloride, Cl 431.1, C-Cl in ClCc1ccc(Cc2cccc(C3CC3)c2)cc1 295.1